## Electron affinities of radicals, calculated (isolated molecules, 298.15 K, ±2 kJ/mol)

| radical | anion | electron affinity (kJ/mol) |
| --- | --- | --- |
| FCN1C=C[N]C=C1 | FCN1C=C[N-]C=C1 | 78.9 |
| [CH2]C(=O)Oc1ccc(N(C)C)cc1 | [CH2-]C(=O)Oc1ccc(N(C)C)cc1 | 201.3 |
| [O]c1cncc([N+](=O)[O-])c1 | O=[N+]([O-])c1cncc([O-])c1 | 318.9 |